Enthalpies of isomers of C13H15ClO2 (calculated, gas phase, 298.15 K, ±0.3 kcal/mol)

| isomer | relative enthalpy (kcal/mol) |
| --- | --- |
| C=CO[C@@H](/C=C/c1ccc(Cl)cc1)COC | 0.0 |
| C=CO[C@@H](/C=C\c1ccc(Cl)cc1)COC | 2.2 |